**Bonds broken and formed (calculated, isolated molecules, 298.15 K, bond dissociation enthalpies in kJ/mol, from a machine-learned potential, ±2 kJ/mol)**

CS(=O)(=O)COCN + methane (C) -> COCN + dimethyl sulfone (CS(C)(=O)=O); broken O-C in CS(=O)(=O)COCN 363.1, C-H in methane (C) 438.0; formed O-C in COCN 348.2, C-H in dimethyl sulfone (CS(C)(=O)=O) 437.7; ΔH 801.1 - 785.9 = 15.2 kJ/mol

NCN=CCS + hydrogen chloride (Cl) -> NCl + CN=CCS; broken N-C in NCN=CCS 320.2, Cl-H in hydrogen chloride (Cl) 431.1; formed N-Cl in NCl 256.4, C-H in CN=CCS 371.1; ΔH 751.3 - 627.5 = 123.8 kJ/mol

COC(=O)CC(C)Cl + hydrogen ([H][H]) -> CC(Cl)CC(=O)O + methane (C); broken O-C in COC(=O)CC(C)Cl 371.8, H-H in hydrogen ([H][H]) 435.4; formed O-H in CC(Cl)CC(=O)O 462.9, C-H in methane (C) 438.0; ΔH 807.2 - 900.9 = -93.7 kJ/mol

CC(Cl)CC[N+](=O)[O-] + hydrogen chloride (Cl) -> CC(Cl)(Cl)CC[N+](=O)[O-] + hydrogen ([H][H]); broken C-H in CC(Cl)CC[N+](=O)[O-] 408.3, Cl-H in hydrogen chloride (Cl) 431.1; formed C-Cl in CC(Cl)(Cl)CC[N+](=O)[O-] 330.8, H-H in hydrogen ([H][H]) 435.4; ΔH 839.4 - 766.2 = 73.2 kJ/mol